Conformers of C[P@](CS(=O)(=O)c1ccc2c[nH]nc2c1)[C@H](/C=N/O)S(N)(=O)=O, computed (gas phase, atoms numbered as in the SMILES, hydrogens last, ±0.4 kJ/mol):

conformer,shape,energy above the lowest (kJ/mol)
1,C1-P2-C3-S4 96°; P2-C3-S4-O5 175°; C3-S4-C7-C8 -120°; C1-P2-C16-C17 -174°; P2-C16-C17-N18 -24°; hydrogen bond O19-H···N13 2.02 Å,0.00
2,C1-P2-C3-S4 165°; P2-C3-S4-O5 176°; C3-S4-C7-C8 -93°; C1-P2-C16-C17 35°; P2-C16-C17-N18 99°,7.69
3,C1-P2-C3-S4 90°; P2-C3-S4-O5 -178°; C3-S4-C7-C8 71°; C1-P2-C16-C17 -56°; P2-C16-C17-N18 127°,8.77
4,C1-P2-C3-S4 90°; P2-C3-S4-O5 -55°; C3-S4-C7-C8 82°; C1-P2-C16-C17 34°; P2-C16-C17-N18 101°,13.57
5,C1-P2-C3-S4 102°; P2-C3-S4-O5 61°; C3-S4-C7-C8 -80°; C1-P2-C16-C17 -179°; P2-C16-C17-N18 -23°,17.52